Computed electron affinities of radicals (gas phase, 298.15 K, from a machine-learned potential, ±2 kJ/mol)

radical	anion	electron affinity (kJ/mol)
[CH2]C(=O)CC(=O)OCBr	[CH2-]C(=O)CC(=O)OCBr	228
CC(=O)[CH]C(=O)OCBr	CC(=O)[CH-]C(=O)OCBr	320